Computed conformers (gas phase, atoms numbered as in the SMILES, hydrogens last, ±0.1 kcal/mol):

CC(C)[C@]1(B(O)O)c2ncnnc2C[C@H](N)[C@H]1C

conformer	shape	ΔE (kcal/mol)
1	C1-C2-C4-B5 166°; C2-C4-B5-O6 -4°; C4-B5-O6-H26 -4°; C4-B5-O7-H27 176°; C14-C15-N16-H32 174°	0.00
2	C1-C2-C4-B5 -71°; C2-C4-B5-O6 -173°; C4-B5-O6-H26 178°; C4-B5-O7-H27 -177°; C14-C15-N16-H32 170°	1.69
3	C1-C2-C4-B5 168°; C2-C4-B5-O6 -11°; C4-B5-O6-H26 1°; C4-B5-O7-H27 174°; C14-C15-N16-H32 52°	1.72
4	C1-C2-C4-B5 -71°; C2-C4-B5-O6 9°; C4-B5-O6-H26 -177°; C4-B5-O7-H27 178°; C14-C15-N16-H32 -57°	2.33
5	C1-C2-C4-B5 47°; C2-C4-B5-O6 22°; C4-B5-O6-H26 175°; C4-B5-O7-H27 -179°; C14-C15-N16-H32 169°	3.09

CC(C)[C@]1(B(O)O)c2ncnnc2C[C@@H](N)[C@H]1C

conformer	shape	ΔE (kcal/mol)
1	C1-C2-C4-B5 -71°; C2-C4-B5-O6 4°; C4-B5-O6-H26 -177°; C4-B5-O7-H27 -5°; C14-C15-N16-H32 -158°; hydrogen bond O7-H···N16 1.89 Å	0.00
2	C1-C2-C4-B5 48°; C2-C4-B5-O6 -99°; C4-B5-O6-H26 1°; C4-B5-O7-H27 -178°; C14-C15-N16-H32 54°; hydrogen bond O6-H···N9 1.87 Å	1.41

CC(C)[C@]1(B(O)OP(C)C)CNN(C)C1

conformer	shape	ΔE (kcal/mol)
1	C1-C2-C4-B5 -58°; C2-C4-B5-O6 157°; C4-B5-O6-H23 0°; C4-B5-O7-P8 -170°; B5-O7-P8-C9 -75°	0.00
2	C1-C2-C4-B5 62°; C2-C4-B5-O6 -135°; C4-B5-O6-H23 -177°; C4-B5-O7-P8 179°; B5-O7-P8-C9 -127°	3.50
3	C1-C2-C4-B5 58°; C2-C4-B5-O6 84°; C4-B5-O6-H23 -180°; C4-B5-O7-P8 -177°; B5-O7-P8-C9 127°	3.60
4	C1-C2-C4-B5 -52°; C2-C4-B5-O6 -58°; C4-B5-O6-H23 180°; C4-B5-O7-P8 -180°; B5-O7-P8-C9 130°	4.44

CC(C)[C@]1(Br)[C@H](OCC(C)(C)C)C[C@@H](F)[C@H]1C

conformer	shape	ΔE (kcal/mol)
1	C1-C2-C4-Br5 -160°; C4-C6-O7-C8 163°; C6-O7-C8-C9 178°; O7-C8-C9-C10 -59°	0.00
2	C1-C2-C4-Br5 -65°; C4-C6-O7-C8 165°; C6-O7-C8-C9 -175°; O7-C8-C9-C10 -180°	0.01
3	C1-C2-C4-Br5 -160°; C4-C6-O7-C8 161°; C6-O7-C8-C9 171°; O7-C8-C9-C10 -62°	0.08
4	C1-C2-C4-Br5 -64°; C4-C6-O7-C8 87°; C6-O7-C8-C9 179°; O7-C8-C9-C10 -60°	1.35

CC(C)[C@]1(Br)[C@H](OCC(C)(C)C)C[C@@H](F)[C@@H]1C

conformer	shape	ΔE (kcal/mol)
1	C1-C2-C4-Br5 -59°; C4-C6-O7-C8 162°; C6-O7-C8-C9 -178°; O7-C8-C9-C10 179°	0.00
2	C1-C2-C4-Br5 59°; C4-C6-O7-C8 102°; C6-O7-C8-C9 158°; O7-C8-C9-C10 58°	2.54
3	C1-C2-C4-Br5 57°; C4-C6-O7-C8 91°; C6-O7-C8-C9 113°; O7-C8-C9-C10 178°	5.10

CC(C)[C@]1(Br)C[C@H](CO[C@@H]2CCC[C@H]2O)CO[C@@H]1C=O

conformer	shape	ΔE (kcal/mol)
1	C1-C2-C4-Br5 -67°; C6-C7-C8-O9 177°; C7-C8-O9-C10 -85°; C8-O9-C10-C11 -85°; C13-C14-O15-H41 -60°; C2 on C4 equatorial; Br5 on C4 axial; C8 on C7 equatorial; C19 on C18 axial	0.00
2	C1-C2-C4-Br5 -68°; C6-C7-C8-O9 177°; C7-C8-O9-C10 177°; C8-O9-C10-C11 -80°; C13-C14-O15-H41 51°; C2 on C4 equatorial; Br5 on C4 axial; C8 on C7 equatorial; C19 on C18 axial	0.99
3	C1-C2-C4-Br5 -67°; C6-C7-C8-O9 61°; C7-C8-O9-C10 77°; C8-O9-C10-C11 -94°; C13-C14-O15-H41 51°; C2 on C4 equatorial; Br5 on C4 axial; C8 on C7 equatorial; C19 on C18 axial	2.18
4	C1-C2-C4-Br5 -62°; C6-C7-C8-O9 57°; C7-C8-O9-C10 77°; C8-O9-C10-C11 -171°; C13-C14-O15-H41 56°; C2 on C4 equatorial; Br5 on C4 axial; C8 on C7 equatorial; C19 on C18 axial	2.59